Geometry (computed, isolated molecules, Å, at the energy minimum)

23
C6H14O2Si
C 1.8974 -0.6700 0.6984
H -0.1437 2.6452 1.6679
H -1.1237 -1.5160 1.5708
H 1.1797 1.9405 2.6053
H 1.6702 -1.6476 0.2718
H 1.4790 2.5651 0.9833
H 0.3677 -0.4883 -3.2249
H -0.5351 -0.6284 2.9725
Si 0.3527 0.3620 0.8862
C -0.9023 -0.5178 1.9510
C -0.8283 -0.6572 -1.4840
C -0.3517 -1.0666 -2.6616
O -1.4932 1.5276 -0.6706
H -1.9528 1.5842 -1.5123
H -1.2970 -2.7125 -2.7708
H 2.6222 -0.1813 0.0453
H -1.5614 -1.2625 -0.9576
C -0.3905 0.6170 -0.8418
C 0.7562 2.0339 1.6042
H 0.3763 1.0777 -1.4803
H -1.8343 0.0470 1.9863
H 2.3778 -0.8287 1.6651
O -0.6653 -2.2232 -3.3042
SMILES: C[Si](C)(C)[C@H](O)/C=C/O

31
C8H12N6O5
O 1.4593 2.1206 -2.9465
H -1.3739 4.4071 -1.2955
H 1.4120 -0.4538 0.0490
C -0.6416 0.2943 -2.4752
C -0.7325 3.6192 -0.9171
H -0.2738 -1.7742 -2.9016
C 0.3235 -0.5288 0.1303
H -1.7149 0.1530 -2.3540
N -0.2282 -1.4568 -0.8467
C 0.6686 -2.0808 1.9602
O -0.8550 -2.6052 5.1282
N 0.0367 -0.9920 1.4706
H -0.9621 3.4408 0.1330
N 0.7220 -3.5635 4.0174
H 1.1571 -0.8919 -2.3733
C -0.3037 0.8480 -0.0456
H 0.3096 3.9283 -1.0170
H -1.3708 0.7741 0.1790
N -0.7515 -1.9108 3.9823
C -0.2330 1.3574 -1.4775
C 0.0771 -1.0153 -2.2062
H -0.4455 0.6690 -3.4768
C 0.2005 -2.4935 3.3188
H 0.2035 -2.3596 -0.6840
O 2.0664 1.7305 -0.9054
N 1.2394 1.7620 -1.8055
H -0.7900 -0.6653 1.9443
O 1.5458 -2.6928 1.3876
H 0.1632 1.5449 0.6457
N 0.1029 -3.6414 5.0992
O -1.0112 2.4764 -1.7176
SMILES: CO[C@]1([N+](=O)[O-])CCN[C@H](NC(=O)c2nnon2)C1